Calculated electron affinities of radicals (isolated molecules, 298.15 K, from a machine-learned potential, ±0.5 kcal/mol)

radical	anion	electron affinity (kcal/mol)
CCOC(=O)[CH]C(C)C	CCOC(=O)[CH-]C(C)C	36.7
[CH2]C(=O)OC(C)(OC)OC	[CH2-]C(=O)OC(C)(OC)OC	46.3
C=Cc1cccc(C[CH]C(=O)O)c1	C=Cc1cccc(C[CH-]C(=O)O)c1	45.4
C=Cc1cccc(CCC([O])=O)c1	C=Cc1cccc(CCC(=O)[O-])c1	82.6
[CH2]C(=O)CC1CO1	[CH2-]C(=O)CC1CO1	47.4
CC(=O)[CH]C1CO1	CC(=O)[CH-]C1CO1	47.3
[CH2]C(=O)OCN=C(CC1CC1)OC	[CH2-]C(=O)OCN=C(CC1CC1)OC	47.5
[O]B(O)c1ccsn1	[O-]B(O)c1ccsn1	80.2
N#C[C](N)C(=O)NCC(F)(F)F	N#C[C-](N)C(=O)NCC(F)(F)F	49.9
N#CC(N)C(=O)[N]CC(F)(F)F	N#CC(N)C(=O)[N-]CC(F)(F)F	91.4
CSc1ccc([NH])cc1	CSc1ccc([NH-])cc1	42.3